Bond dissociation enthalpy by substituent, calculated (isolated molecules, 298.15 K, machine-learned potential, ±0.5 kcal/mol)

substituent	molecule	product	bond dissociation enthalpy (kcal/mol)
methylsulfinyl	CS(=O)c1ccc(-c2ccc(Cl)cc2)[nH]1	CS(=O)c1c[c]c(-c2ccc(Cl)cc2)[nH]1 + [H]	118.9
2-hydroxyethyl	OCCc1ccc(-c2ccc(Cl)cc2)[nH]1	OCCc1c[c]c(-c2ccc(Cl)cc2)[nH]1 + [H]	118.9
tert-butyl	CC(C)(C)c1ccc(-c2ccc(Cl)cc2)[nH]1	CC(C)(C)c1c[c]c(-c2ccc(Cl)cc2)[nH]1 + [H]	119.0
isopropyl	CC(C)c1ccc(-c2ccc(Cl)cc2)[nH]1	CC(C)c1c[c]c(-c2ccc(Cl)cc2)[nH]1 + [H]	119.0
H	Clc1ccc(-c2ccc[nH]2)cc1	Clc1ccc(-c2[c]cc[nH]2)cc1 + [H]	119.2
bromo	Clc1ccc(-c2ccc(Br)[nH]2)cc1	Clc1ccc(-c2[c]cc(Br)[nH]2)cc1 + [H]	119.2

substituent	molecule	product	bond dissociation enthalpy (kcal/mol)
methoxy	COCOC(=O)OC	COCOC([O])=O + [CH3]	87.3
methylthio	COC(=O)OCSC	[CH3] + CSCOC([O])=O	87.4
cyclopropyl	COC(=O)OCC1CC1	[CH3] + [O]C(=O)OCC1CC1	87.4
4-aminophenyl	COC(=O)OCc1ccc(N)cc1	[CH3] + Nc1ccc(COC([O])=O)cc1	87.5
allyl	C=CCCOC(=O)OC	C=CCCOC([O])=O + [CH3]	87.6
cyclobutyl	COC(=O)OCC1CCC1	[CH3] + [O]C(=O)OCC1CCC1	87.6
isopropyl	COC(=O)OCC(C)C	[CH3] + CC(C)COC([O])=O	87.6
4-methoxyphenyl	COC(=O)OCc1ccc(OC)cc1	[CH3] + COc1ccc(COC([O])=O)cc1	87.7
4-methylphenyl	COC(=O)OCc1ccc(C)cc1	[CH3] + Cc1ccc(COC([O])=O)cc1	87.7
methyl	CCOC(=O)OC	CCOC([O])=O + [CH3]	87.7
isopropenyl	C=C(C)COC(=O)OC	C=C(C)COC([O])=O + [CH3]	87.8
aminomethyl	COC(=O)OCCN	[CH3] + NCCOC([O])=O	87.8
vinyl	C=CCOC(=O)OC	C=CCOC([O])=O + [CH3]	87.9
methoxymethyl	COCCOC(=O)OC	COCCOC([O])=O + [CH3]	87.9
propynyl	CC#CCOC(=O)OC	CC#CCOC([O])=O + [CH3]	88.0
H	COC(=O)OC	[CH3] + COC([O])=O	88.0
dihydroxyboryl	COC(=O)OCB(O)O	[CH3] + [O]C(=O)OCB(O)O	88.0
2-oxopropyl	COC(=O)OCCC(C)=O	[CH3] + CC(=O)CCOC([O])=O	88.1
2-thienyl	COC(=O)OCc1cccs1	[CH3] + [O]C(=O)OCc1cccs1	88.2
4-fluorophenyl	COC(=O)OCc1ccc(F)cc1	[CH3] + [O]C(=O)OCc1ccc(F)cc1	88.2
4-chlorophenyl	COC(=O)OCc1ccc(Cl)cc1	[CH3] + [O]C(=O)OCc1ccc(Cl)cc1	88.3
4-(trifluoromethyl)phenyl	COC(=O)OCc1ccc(C(F)(F)F)cc1	[CH3] + [O]C(=O)OCc1ccc(C(F)(F)F)cc1	88.6
4-pyridyl	COC(=O)OCc1ccncc1	[CH3] + [O]C(=O)OCc1ccncc1	88.6
phenoxy	COC(=O)OCOc1ccccc1	[CH3] + [O]C(=O)OCOc1ccccc1	88.6
fluoromethyl	COC(=O)OCCF	[CH3] + [O]C(=O)OCCF	88.7
4-cyanophenyl	COC(=O)OCc1ccc(C#N)cc1	[CH3] + N#Cc1ccc(COC([O])=O)cc1	88.9
4-nitrophenyl	COC(=O)OCc1ccc([N+](=O)[O-])cc1	[CH3] + [O]C(=O)OCc1ccc([N+](=O)[O-])cc1	89.0
acetamido	COC(=O)OCNC(C)=O	[CH3] + CC(=O)NCOC([O])=O	89.0
carbamoyl	COC(=O)OCC(N)=O	[CH3] + NC(=O)COC([O])=O	89.1
mercapto	COC(=O)OCS	[CH3] + [O]C(=O)OCS	89.1
methoxycarbonyl	COC(=O)COC(=O)OC	COC(=O)COC([O])=O + [CH3]	89.2
formyl	COC(=O)OCC=O	[CH3] + [O]C(=O)OCC=O	89.3
carboxy	COC(=O)OCC(=O)O	[CH3] + [O]C(=O)OCC(=O)O	89.4
cyanomethyl	COC(=O)OCCC#N	[CH3] + N#CCCOC([O])=O	89.5
difluoromethyl	COC(=O)OCC(F)F	[CH3] + [O]C(=O)OCC(F)F	89.6
chloro	COC(=O)OCCl	[CH3] + [O]C(=O)OCCl	89.6
hydroxy	COC(=O)OCO	[CH3] + [O]C(=O)OCO	89.6
methylsulfinyl	COC(=O)OCS(C)=O	[CH3] + CS(=O)COC([O])=O	89.7
bromo	COC(=O)OCBr	[CH3] + [O]C(=O)OCBr	89.8
trifluoromethoxy	COC(=O)OCOC(F)(F)F	[CH3] + [O]C(=O)OCOC(F)(F)F	89.9

substituent	molecule	product	bond dissociation enthalpy (kcal/mol)
dimethylamino	CC(=O)OC(=O)CN(C)C	CC(=O)OC(=O)[CH]N(C)C + [H]	80.2
2-thienyl	CC(=O)OC(=O)Cc1cccs1	CC(=O)OC(=O)[CH]c1cccs1 + [H]	81.3
acetamido	CC(=O)NCC(=O)OC(C)=O	CC(=O)N[CH]C(=O)OC(C)=O + [H]	82.7
hydroxy	CC(=O)OC(=O)CO	CC(=O)OC(=O)[CH]O + [H]	83.2
propynyl	CC#CCC(=O)OC(C)=O	CC#C[CH]C(=O)OC(C)=O + [H]	84.4
methylthio	CSCC(=O)OC(C)=O	CS[CH]C(=O)OC(C)=O + [H]	85.4
4-(trifluoromethyl)phenyl	CC(=O)OC(=O)Cc1ccc(C(F)(F)F)cc1	CC(=O)OC(=O)[CH]c1ccc(C(F)(F)F)cc1 + [H]	85.7
ethynyl	C#CCC(=O)OC(C)=O	C#C[CH]C(=O)OC(C)=O + [H]	85.9
cyano	CC(=O)OC(=O)CC#N	CC(=O)OC(=O)[CH]C#N + [H]	91.5
formyl	CC(=O)OC(=O)CC=O	CC(=O)OC(=O)[CH]C=O + [H]	92.3
fluoro	CC(=O)OC(=O)CF	CC(=O)OC(=O)[CH]F + [H]	92.9
bromo	CC(=O)OC(=O)CBr	CC(=O)OC(=O)[CH]Br + [H]	93.0
trifluoromethoxy	CC(=O)OC(=O)COC(F)(F)F	CC(=O)OC(=O)[CH]OC(F)(F)F + [H]	93.1
carbamoyl	CC(=O)OC(=O)CC(N)=O	CC(=O)OC(=O)[CH]C(N)=O + [H]	93.1
isopropyl	CC(=O)OC(=O)CC(C)C	CC(=O)OC(=O)[CH]C(C)C + [H]	93.2
allyl	C=CCCC(=O)OC(C)=O	C=CC[CH]C(=O)OC(C)=O + [H]	93.9
carboxy	CC(=O)OC(=O)CC(=O)O	CC(=O)OC(=O)[CH]C(=O)O + [H]	94.5
cyanomethyl	CC(=O)OC(=O)CCC#N	CC(=O)OC(=O)[CH]CC#N + [H]	94.7
methoxymethyl	COCCC(=O)OC(C)=O	COC[CH]C(=O)OC(C)=O + [H]	94.9
hydroxymethyl	CC(=O)OC(=O)CCO	CC(=O)OC(=O)[CH]CO + [H]	95.8
trimethylsilyl	CC(=O)OC(=O)C[Si](C)(C)C	CC(=O)OC(=O)[CH][Si](C)(C)C + [H]	95.8
carboxymethyl	CC(=O)OC(=O)CCC(=O)O	CC(=O)OC(=O)[CH]CC(=O)O + [H]	96.7
H	CC(=O)OC(C)=O	[CH2]C(=O)OC(C)=O + [H]	97.7
difluoromethyl	CC(=O)OC(=O)CC(F)F	CC(=O)OC(=O)[CH]C(F)F + [H]	98.6
methylsulfonyl	CC(=O)OC(=O)CS(C)(=O)=O	CC(=O)OC(=O)[CH]S(C)(=O)=O + [H]	100.5